Geometry (calculated, gas phase, Å, at the energy minimum)

C#CC[C@H]1C=CCC[C@@H]1C=C, C11H14

25
C#CC[C@H]1C=CCC[C@@H]1C=C C11H14
H -1.231 0.335 -2.307
C 0.781 -1.184 0.999
H -1.863 -1.454 -0.454
H 0.066 -2.150 2.707
C -0.185 -1.543 1.845
H 1.466 1.432 -1.119
H 5.017 -0.828 -0.875
H -2.864 -0.163 0.196
C -1.622 -1.155 1.662
H 1.708 1.335 0.618
H -0.765 1.174 0.614
C -0.806 0.389 -0.150
H -1.281 3.025 -0.843
C 0.565 -0.300 -0.198
C -1.878 -0.624 0.259
C 1.687 0.745 -0.301
C 4.070 -0.378 -0.709
H -1.893 -0.397 2.404
H 1.798 -1.518 1.173
C -1.357 2.318 -1.659
C -1.145 1.017 -1.465
H -2.264 -2.015 1.863
C 3.001 0.146 -0.521
H 0.611 -0.916 -1.105
H -1.615 2.709 -2.633

Rotational constants (GHz): 1.343, 0.904, 0.573

CC(=O)OCNCC(C)(C)C, C8H17NO2

28
CC(=O)OCNCC(C)(C)C C8H17NO2
H -0.810 2.206 -1.881
H -2.304 0.799 -0.374
H 0.377 1.423 -2.930
C 0.891 0.057 3.012
O -0.081 -0.633 3.205
H -2.281 -0.966 -0.520
H -1.342 1.329 -3.317
H -0.560 -1.061 0.876
H 1.309 2.128 3.261
H 1.311 0.105 -1.046
C -0.741 0.044 -1.682
H 0.215 1.035 -0.031
H -1.275 -1.208 -3.362
C 1.409 -1.254 1.115
N 0.271 -1.065 0.301
H -0.543 -2.088 -2.011
H 1.270 -2.127 1.746
H 0.610 1.328 4.690
O 1.741 -0.127 1.992
H 2.301 -1.351 0.503
C -0.621 1.327 -2.499
H -2.898 0.017 -1.841
C -2.135 -0.032 -1.063
H 0.463 -1.099 -3.074
C 1.302 1.221 3.863
C -0.511 -1.163 -2.585
H 2.313 1.065 4.234
C 0.321 0.091 -0.582

Rotational constants (GHz): 2.111, 0.499, 0.486

CC(C)(C)[C@H]1SC[C@@H]2[C@H](O)[C@H](C(=O)Nc3ccn[nH]3)C[C@H]21, C15H23N3O2S

44
CC(C)(C)[C@H]1SC[C@@H]2[C@H](O)[C@H](C(=O)Nc3ccn[nH]3)C[C@H]21 C15H23N3O2S
H -0.067 -0.428 2.021
C -0.874 0.739 -0.730
H -3.553 -1.314 -0.482
C -0.919 -1.916 -2.656
C 5.043 -0.867 1.801
N 4.414 0.945 2.871
C -3.220 -1.248 -3.212
H -0.585 -1.472 -3.595
H -0.079 -1.905 -1.965
H -0.409 1.676 -1.046
N 5.720 0.810 3.176
H 0.023 -1.173 -0.123
H 0.560 2.948 1.719
H 1.192 0.043 -0.621
H 5.054 -1.753 1.191
N 2.659 -0.121 1.605
C -0.720 1.540 1.499
O 1.848 1.713 2.648
H -1.175 -2.958 -2.853
H 7.118 -0.621 2.607
H -1.128 1.600 2.510
C 1.657 0.739 1.927
H -1.315 0.646 -2.836
H -2.296 3.088 -0.225
H -2.268 0.237 0.833
C -1.748 1.124 0.460
C -2.754 2.114 -0.072
C 3.975 -0.034 2.057
C 0.296 0.381 1.379
H 2.445 -0.898 1.006
H -4.156 -0.803 -2.881
H -2.894 -0.731 -4.116
C -2.688 -1.853 -0.868
H 3.852 1.698 3.229
H -3.003 -2.868 -1.110
C 0.245 -0.110 -0.103
H -1.942 -1.921 -0.075
H -3.411 -2.291 -3.470
S -3.267 1.389 -1.669
C 6.099 -0.285 2.529
C -1.773 0.313 -1.902
C -2.147 -1.171 -2.122
H -3.639 2.218 0.552
O -0.170 2.781 1.112

Rotational constants (GHz): 0.627, 0.132, 0.115